## Computed bonds broken and formed (isolated molecules, 298.15 K, bond dissociation enthalpies in kJ/mol, ±2 kJ/mol)

C=CC(=O)OCC1CC1 + Br (hydrogen bromide) -> BrCC1CC1 + C=CC(=O)O (acrylic acid); broken C-O in C=CC(=O)OCC1CC1 365.8, Br-H in Br (hydrogen bromide) 364.7; formed C-Br in BrCC1CC1 287.7, O-H in C=CC(=O)O (acrylic acid) 459.6; ΔH 730.5 - 747.3 = -16.8 kJ/mol

COC(C)=NCCO + [H][H] (hydrogen) -> O (water) + CCN=C(C)OC; broken O-C in COC(C)=NCCO 406.9, H-H in [H][H] (hydrogen) 435.4; formed O-H in O (water) 496.4, C-H in CCN=C(C)OC 427.4; ΔH 842.3 - 923.8 = -81.5 kJ/mol

C#Cc1coc(N)n1 + N (ammonia) -> NN (hydrazine) + C#Cc1cocn1; broken N-C in C#Cc1coc(N)n1 484.4, N-H in N (ammonia) 448.6; formed N-N in NN (hydrazine) 273.5, C-H in C#Cc1cocn1 498.9; ΔH 933.0 - 772.4 = 160.6 kJ/mol